# Conformers, calculated (isolated molecules, atoms numbered as in the SMILES, hydrogens last, ±0.1 kcal/mol)

## C=C[C@H](Cl)N/C=C\OC(F)(F)F

conformer	shape	relative energy (kcal/mol)
1	C1-C2-C3-Cl4 137°; C2-C3-N5-C6 -170°; C3-N5-C6-C7 -155°; C6-C7-O8-C9 -151°; C7-O8-C9-F10 -60°	0.00
2	C1-C2-C3-Cl4 3°; C2-C3-N5-C6 -170°; C3-N5-C6-C7 -154°; C6-C7-O8-C9 -152°; C7-O8-C9-F10 -61°	0.53
3	C1-C2-C3-Cl4 -111°; C2-C3-N5-C6 -175°; C3-N5-C6-C7 -153°; C6-C7-O8-C9 144°; C7-O8-C9-F10 179°	0.58
4	C1-C2-C3-Cl4 -3°; C2-C3-N5-C6 58°; C3-N5-C6-C7 152°; C6-C7-O8-C9 159°; C7-O8-C9-F10 -179°	0.80
5	C1-C2-C3-Cl4 141°; C2-C3-N5-C6 65°; C3-N5-C6-C7 157°; C6-C7-O8-C9 162°; C7-O8-C9-F10 61°	0.90

## C=C[C@H](Cl)N/C=C/[SiH3]

conformer	shape	relative energy (kcal/mol)
1	C1-C2-C3-Cl4 139°; C2-C3-N5-C6 -168°; C3-N5-C6-C7 8°	0.00
2	C1-C2-C3-Cl4 138°; C2-C3-N5-C6 -167°; C3-N5-C6-C7 -155°	0.10
3	C1-C2-C3-Cl4 1°; C2-C3-N5-C6 -167°; C3-N5-C6-C7 -155°	0.60
4	C1-C2-C3-Cl4 -4°; C2-C3-N5-C6 57°; C3-N5-C6-C7 157°	1.19
5	C1-C2-C3-Cl4 -21°; C2-C3-N5-C6 61°; C3-N5-C6-C7 -8°	2.37